Tautomers, computed (gas phase, 298.15 K, ±3 kJ/mol)

tautomer A                     tautomer B                     ΔH (A to B) (kJ/mol)  ΔG (A to B) (kJ/mol)  B at equilibrium (%)
CSc1cc(C=O)nc(C(C)=O)c1        C=C(O)c1cc(SC)cc(C=O)n1        36.2                  39.4                  <1
CSc1cc(OC(C)=O)nc(C2CC2)c1     C=C(O)Oc1cc(SC)cc(C2CC2)n1     95.0                  99.3                  <1
CSc1cc(S)cc(Cc2ccccc2)n1       CSC1=CC(=S)CC(Cc2ccccc2)=N1    93.4                  92.3                  <1
CSc1cc(S)cc(Cc2ccccc2)n1       CSC1=CC(S)=CC(=Cc2ccccc2)N1    85.0                  82.7                  <1
CSc1cc(S)cc(Cc2ccccc2)n1       CSC1=NC(Cc2ccccc2)=CC(=S)C1    78.9                  79.0                  <1
CSc1cc(S)cc(Cc2ccccc2)n1       CSc1cc(=S)cc(Cc2ccccc2)[nH]1   35.6                  36.6                  <1
Cc1cc(C(N)=O)cc(C2CC2)n1       C=C1C=C(C(=N)O)C=C(C2CC2)N1    142.4                 145.3                 <1
Cc1cc(C(N)=O)cc(C2CC2)n1       Cc1cc(C(=N)O)cc(C2CC2)n1       47.1                  48.5                  <1
Cc1cc(C(N)=O)cc(C2CC2)n1       C=C1C=C(C(N)=O)C=C(C2CC2)N1    96.8                  98.5                  <1
FC(F)(F)c1cc(Cl)cc(S)n1        FC(F)(F)c1cc(Cl)cc(=S)[nH]1    14.9                  16.2                  <1
Fc1cc(-c2ccccc2)cc(S)n1        Fc1cc(-c2ccccc2)cc(=S)[nH]1    30.5                  32.0                  <1
Fc1cc(-c2ccccc2)cc(S)n1        FC1=NC(=S)CC(c2ccccc2)=C1      100.6                 100.3                 <1
N#Cc1cc(C(F)(F)F)cc(C(N)=O)n1  N#Cc1cc(C(F)(F)F)cc(C(=N)O)n1  51.4                  53.4                  <1
N#Cc1cc(O)nc(CO)c1             N#Cc1cc(CO)[nH]c(=O)c1         5.0                   4.5                   14